Distorted molecules: calculated forces (kcal/mol/Å, ±0.2) and positions (Å); atoms in the order of the SMILES, hydrogens last

**C=CO[C@H](/C=C\[S@](C)=O)c1ccc([N+](=O)[O-])cc1**

Energy above the relaxed shape: 135.3 kcal/mol

atom  Fx (kcal/mol/Å)  Fy (kcal/mol/Å)  Fz (kcal/mol/Å)  x (Å)   y (Å)   z (Å)
C1    -71.5            3.9              150.0            -1.599  -1.624  2.457
C2    -0.2             3.2              -192.8           -0.460  -1.385  3.137
O3    22.7             -9.9             -19.2            0.704   -1.155  2.352
C4    -187.5           10.4             19.4             0.598   -1.133  0.898
C5    28.9             163.1            253.5            1.813   -1.188  0.227
C6    44.1             -141.0           -233.0           2.399   -1.671  -0.688
S7    3.7              33.8             -37.0            1.426   -2.744  -1.846
C8    122.7            -86.8            14.1             1.613   -1.565  -3.326
O9    0.3              -7.0             11.7             -0.033  -2.606  -1.584
C10   59.4             -29.3            -40.4            -0.271  0.250   0.601
C11   0.1              -133.4           -33.2            -0.960  0.443   -0.604
C12   -1.4             -33.5            -50.7            -1.446  1.644   -0.977
C13   -99.0            126.5            -28.9            -1.040  2.637   -0.198
N14   56.6             -31.1            -60.9            -1.865  4.078   -0.571
O15   -36.9            -18.9            -27.9            -1.509  5.035   0.121
O16   25.0             18.4             94.3             -2.422  4.060   -1.748
C17   35.8             -4.2             57.4             -0.394  2.651   0.943
C18   36.0             22.5             91.7             0.096   1.375   1.264
H19   53.5             -1.6             -69.6            -2.512  -1.722  3.358
H20   4.9              1.5              -17.8            -1.940  -1.404  1.484
H21   13.1             -15.8            104.0            -0.076  -1.588  4.019
H22   27.3             19.5             36.7             -0.121  -1.919  0.420
H23   -28.7            -14.2            -22.6            2.585   -0.600  0.902
H24   29.4             7.2              2.6              3.386   -1.625  -1.038
H25   -65.2            -8.0             1.8              2.810   -1.475  -3.514
H26   -37.4            75.8             24.2             1.297   -0.658  -3.050
H27   -9.7             -5.0             -19.1            1.106   -2.051  -4.116
H28   1.8              68.0             40.2             -1.077  -0.586  -1.291
H29   -6.0             4.8              5.2              -1.931  1.784   -1.930
H30   2.6              -19.6            -15.9            -0.298  3.554   1.579
H31   -24.1            0.8              -37.8            0.738   1.285   2.218

**O=C(CS)NCOC(F)(F)F**

Energy above the relaxed shape: 80.9 kcal/mol

atom  Fx (kcal/mol/Å)  Fy (kcal/mol/Å)  Fz (kcal/mol/Å)  x (Å)   y (Å)   z (Å)
O1    14.5             -55.5            -10.2            2.004   -0.065  0.018
C2    91.3             108.4            44.6             1.161   -0.955  -0.308
C3    -87.5            82.2             247.5            1.450   -2.390  -0.215
S4    -15.9            -3.2             22.7             -0.044  -3.373  0.085
N5    -173.4           -65.3            -50.0            0.018   -0.434  -0.578
C6    -58.6            -39.5            -35.6            -0.308  0.965   -0.672
O7    -8.0             8.3              44.2             -0.995  1.272   0.549
C8    -195.5           -93.2            -39.1            -1.302  2.555   0.790
F9    189.6            147.7            -34.8            -0.500  3.359   0.529
F10   5.6              -42.8            -17.7            -1.872  2.893   1.958
F11   11.5             -21.5            45.6             -2.327  2.910   -0.302
H12   -9.5             -11.9            -38.6            2.111   -2.410  0.713
H13   100.1            -92.7            -202.2           1.761   -2.740  -0.990
H14   12.9             -6.2             -25.3            -0.431  -2.890  1.331
H15   55.4             60.4             4.9              -0.812  -1.197  -0.700
H16   32.5             -5.1             45.7             -1.032  1.133   -1.586
H17   35.0             30.1             -1.7             0.596   1.460   -0.767

**O=C(O)COC(=O)/C=C\[C@H]1CO1**

Energy above the relaxed shape: 12.9 kcal/mol

atom  Fx (kcal/mol/Å)  Fy (kcal/mol/Å)  Fz (kcal/mol/Å)  x (Å)   y (Å)   z (Å)
O1    65.3             49.8             9.7              0.815   -2.986  0.544
C2    -55.0            -75.0            -30.0            1.938   -2.441  0.519
O3    8.1              5.8              2.7              2.979   -3.085  -0.045
C4    -18.3            -53.6            74.9             2.386   -1.109  1.008
O5    1.9              15.1             19.4             1.280   -0.434  1.496
C6    -58.0            36.2             30.0             0.536   0.078   0.529
O7    12.5             -4.7             -41.2            0.784   -0.028  -0.624
C8    11.2             -7.8             -15.3            -0.660  0.810   1.124
C9    25.1             -27.2            26.2             -1.561  1.511   0.394
C10   -43.8            21.1             -7.8             -1.546  1.681   -1.042
C11   12.5             -23.5            -53.9            -2.874  1.708   -1.721
O12   11.4             6.7              5.7              -2.249  2.912   -1.441
H13   -4.9             5.2              3.8              2.688   -3.950  -0.366
H14   -3.7             0.7              -11.3            3.026   -1.284  1.893
H15   31.4             36.4             -50.6            2.924   -0.629  0.295
H16   -2.5             3.2              -3.0             -0.761  0.689   2.196
H17   -4.5             7.0              -1.8             -2.401  1.913   0.933
H18   13.4             -4.3             -6.8             -0.686  1.463   -1.620
H19   -4.0             0.2              11.0             -3.794  1.475   -1.219
H20   1.8              8.9              38.3             -2.895  1.424   -2.833

**C=Cc1cccc(S(C)(=O)=O)c1**

Energy above the relaxed shape: 24.6 kcal/mol

atom  Fx (kcal/mol/Å)  Fy (kcal/mol/Å)  Fz (kcal/mol/Å)  x (Å)   y (Å)   z (Å)
C1    -11.4            -99.8            12.2             -1.546  -2.385  2.012
C2    -8.1             73.6             29.4             -0.726  -2.650  0.992
C3    12.6             -62.6            -43.3            0.009   -1.548  0.332
C4    -5.7             57.5             19.4             0.869   -1.999  -0.704
C5    43.7             2.7              -52.8            1.614   -1.074  -1.393
C6    25.0             23.9             -34.3            1.496   0.311   -1.144
C7    -3.0             -17.4            34.0             0.587   0.745   -0.220
S8    -8.1             -17.7            -148.5           0.385   2.443   0.266
C9    -7.1             -32.3            -24.7            -0.904  2.913   -0.895
O10   37.3             17.7             4.5              1.529   3.128   -0.191
O11   -32.0            3.3              108.4            -0.142  2.569   1.522
C12   -28.1            35.5             46.6             -0.115  -0.210  0.507
H13   13.6             31.7             -21.0            -2.028  -3.262  2.565
H14   -7.4             49.3             13.7             -1.694  -1.469  2.449
H15   4.3              -34.6            -13.2            -0.517  -3.619  0.683
H16   4.0              -41.5            -7.9             0.944   -3.008  -0.921
H17   -34.0            18.4             40.5             2.347   -1.435  -2.233
H18   -10.3            -32.5            11.7             2.069   1.123   -1.682
H19   19.7             2.4              -7.7             -1.846  2.360   -0.670
H20   0.1              31.4             8.8              -1.134  3.931   -0.751
H21   -9.1             -4.1             37.3             -0.565  2.799   -1.979
H22   4.1              -4.9             -13.1            -0.735  0.163   1.341

**O=C(CCc1ccccc1)SCc1ccccc1**

Energy above the relaxed shape: 61.2 kcal/mol

atom  Fx (kcal/mol/Å)  Fy (kcal/mol/Å)  Fz (kcal/mol/Å)  x (Å)   y (Å)   z (Å)
O1    251.1            -79.8            105.5            0.496   -2.731  0.311
C2    -268.0           69.5             -171.8           -0.479  -2.410  -0.064
C3    19.3             70.5             38.3             -0.965  -2.667  -1.659
C4    70.1             4.4              88.7             0.014   -1.879  -2.591
C5    -63.3            -76.6            -61.5            0.003   -0.346  -2.319
C6    64.4             56.0             86.8             -0.990  0.337   -3.068
C7    -34.1            -23.7            -49.8            -1.144  1.683   -2.740
C8    41.0             28.5             33.2             -0.408  2.333   -1.815
C9    56.8             -44.3            52.2             0.558   1.651   -1.139
C10   8.9              86.4             12.7             0.722   0.228   -1.351
S11   -2.6             8.8              10.4             -1.799  -1.587  0.756
C12   -68.3            -21.8            26.3             -0.944  -1.318  2.348
C13   58.3             49.9             15.6             -0.117  -0.112  2.364
C14   24.2             -90.5            -12.8            -0.612  1.217   2.619
C15   15.4             30.8             -0.7             0.275   2.252   2.679
C16   -35.1            -55.3            -6.3             1.646   2.098   2.512
C17   52.0             119.3            10.1             2.146   0.775   2.284
C18   -87.1            -77.3            -8.3             1.334   -0.250  2.223
H19   14.3             -15.9            7.0              -1.992  -2.262  -1.825
H20   -4.3             -36.5            -11.9            -0.850  -3.702  -1.759
H21   -10.1            -4.0             -47.5            -0.136  -2.158  -3.575
H22   -47.0            6.3              -12.3            1.115   -2.213  -2.320
H23   -38.8            -30.3            -48.9            -1.571  -0.152  -3.734
H24   -18.6            10.6             -10.7            -1.830  2.258   -3.304
H25   -14.8            2.5              -6.7             -0.416  3.396   -1.624
H26   -39.7            -12.7            -38.4            1.288   2.102   -0.342
H27   16.4             -19.7            14.6             1.499   -0.248  -0.830
H28   44.3             4.8              -29.7            -1.845  -1.311  3.113
H29   7.0              9.4              6.6              -0.424  -2.269  2.485
H30   -25.7            17.6             3.2              -1.649  1.240   2.800
H31   -5.7             7.8              3.4              -0.088  3.249   2.835
H32   24.2             21.4             1.9              2.244   2.954   2.519
H33   -1.1             -19.5            -1.9             3.224   0.785   2.170
H34   -3.1             3.2              2.6              1.721   -1.247  2.020

**C=CO[C@H](/C=C/C(C)(C)C)C(C)=O**

Energy above the relaxed shape: 15.1 kcal/mol

atom  Fx (kcal/mol/Å)  Fy (kcal/mol/Å)  Fz (kcal/mol/Å)  x (Å)   y (Å)   z (Å)
C1    -7.5             20.4             -91.0            1.126   4.163   -0.092
C2    9.0              13.3             2.2              0.671   3.508   -1.190
O3    -10.9            13.3             -30.3            0.234   2.221   -1.222
C4    31.0             -29.1            11.2             0.223   1.518   -0.030
C5    10.3             3.5              13.3             -0.092  0.074   -0.334
C6    9.6              -1.1             1.8              0.568   -0.950  0.204
C7    -6.3             0.9              -7.7             0.320   -2.424  0.010
C8    10.9             51.4             -25.1            -0.877  -2.695  -0.881
C9    18.1             59.7             49.6             0.007   -3.056  1.352
C10   -33.8            -32.7            90.8             1.586   -3.051  -0.618
C11   -44.7            21.3             16.0             -0.763  2.029   0.969
C12   13.9             -29.8            4.5              -2.126  2.524   0.434
O13   8.9              -4.2             -3.7             -0.540  2.030   2.159
H14   -2.5             -3.8             11.2             1.496   5.159   -0.321
H15   4.0              -20.1            53.7             1.208   3.742   0.831
H16   0.4              -12.3            30.8             0.637   3.962   -2.217
H17   -3.7             2.4              3.5              1.224   1.545   0.420
H18   -19.6            -1.4             -16.1            -0.926  -0.107  -0.955
H19   -0.1             1.4              2.0              1.425   -0.734  0.837
H20   -6.8             -42.1            -4.1             -1.037  -3.718  -0.975
H21   -2.7             0.5              3.7              -1.781  -2.229  -0.502
H22   -4.0             -7.9             13.0             -0.698  -2.271  -1.897
H23   -9.4             -30.6            -4.5             -0.128  -4.097  1.311
H24   -16.5            -6.8             -17.6            0.855   -2.861  2.080
H25   16.0             -20.0            -15.3            -0.865  -2.521  1.838
H26   8.3              2.6              -4.6             2.411   -2.891  0.067
H27   19.7             33.3             -77.6            1.734   -2.684  -1.536
H28   2.3              -3.6             -2.8             1.417   -4.124  -0.673
H29   7.4              0.1              -6.4             -2.812  2.699   1.270
H30   1.1              10.6             5.7              -2.527  1.742   -0.238
H31   -2.7             10.9             -6.2             -1.947  3.409   -0.145